Computed conformers (gas phase, atoms numbered as in the SMILES, hydrogens last, machine-learned potential, ±0.4 kJ/mol)

**CN[C@@H]1COCCC[C@@H]1Cc1ccccc1NC(C)=O**

conformer: shape | relative energy (kJ/mol)
1: C1-N2-C3-C4 -85°; C8-C9-C10-C11 11°; C9-C10-C11-C12 96°; C15-C16-N17-C18 5°; C16-N17-C18-C19 -177°; hydrogen bond N2-H···O5 2.17 Å; hydrogen bond N17-H···N2 2.08 Å | 0.00
2: C1-N2-C3-C4 -76°; C8-C9-C10-C11 178°; C9-C10-C11-C12 104°; C15-C16-N17-C18 -13°; C16-N17-C18-C19 -177° | 6.69
3: C1-N2-C3-C4 -91°; C8-C9-C10-C11 3°; C9-C10-C11-C12 92°; C15-C16-N17-C18 44°; C16-N17-C18-C19 1°; hydrogen bond N2-H···O5 2.17 Å; hydrogen bond N17-H···N2 1.89 Å | 9.46
4: C1-N2-C3-C4 -74°; C8-C9-C10-C11 -56°; C9-C10-C11-C12 93°; C15-C16-N17-C18 18°; C16-N17-C18-C19 -178°; hydrogen bond N17-H···N2 1.96 Å | 13.00
5: C1-N2-C3-C4 -76°; C8-C9-C10-C11 -177°; C9-C10-C11-C12 104°; C15-C16-N17-C18 -7°; C16-N17-C18-C19 -178° | 23.74

**CN[C@@H]1COCCC[C@H]1Cc1ccccc1NC(C)=O**

1: C1-N2-C3-C4 82°; C8-C9-C10-C11 -179°; C9-C10-C11-C12 81°; C15-C16-N17-C18 20°; C16-N17-C18-C19 179°; hydrogen bond N17-H···O5 2.12 Å | 0.00
2: C1-N2-C3-C4 -79°; C8-C9-C10-C11 -70°; C9-C10-C11-C12 116°; C15-C16-N17-C18 124°; C16-N17-C18-C19 -179° | 0.09
3: C1-N2-C3-C4 -83°; C8-C9-C10-C11 -70°; C9-C10-C11-C12 102°; C15-C16-N17-C18 110°; C16-N17-C18-C19 -22° | 6.23
4: C1-N2-C3-C4 -59°; C8-C9-C10-C11 -150°; C9-C10-C11-C12 69°; C15-C16-N17-C18 33°; C16-N17-C18-C19 -179°; hydrogen bond N17-H···N2 2.02 Å | 7.60
5: C1-N2-C3-C4 -178°; C8-C9-C10-C11 -52°; C9-C10-C11-C12 -51°; C15-C16-N17-C18 -116°; C16-N17-C18-C19 168° | 12.99

**C=C(C(C)C)[C@@]12CCCC[C@H]1NCCC2**

1: C1-C2-C3-C4 -59°; C1-C2-C6-C7 -127°; C2 on C6 axial; C15 on C6 equatorial; N12 on C11 equatorial; C2 on C6 axial; C7 on C6 equatorial; C10 on C11 equatorial | 0.00
2: C1-C2-C3-C4 16°; C1-C2-C6-C7 -148°; C2 on C6 axial; C15 on C6 equatorial; N12 on C11 equatorial; C2 on C6 axial; C7 on C6 equatorial; C10 on C11 equatorial | 7.55
3: C1-C2-C3-C4 57°; C1-C2-C6-C7 55°; C2 on C6 axial; C15 on C6 equatorial; N12 on C11 equatorial; C2 on C6 axial; C7 on C6 equatorial; C10 on C11 equatorial | 9.56

**C[S@@](=O)CC(=O)/C=C\C(F)F**

1: C1-S2-C4-C5 -54°; S2-C4-C5-O6 103°; C4-C5-C7-C8 -159°; C7-C8-C9-F10 136° | 0.00
2: C1-S2-C4-C5 -53°; S2-C4-C5-O6 106°; C4-C5-C7-C8 -176°; C7-C8-C9-F10 90° | 2.62
3: C1-S2-C4-C5 -180°; S2-C4-C5-O6 -104°; C4-C5-C7-C8 157°; C7-C8-C9-F10 115° | 5.61
4: C1-S2-C4-C5 -55°; S2-C4-C5-O6 86°; C4-C5-C7-C8 7°; C7-C8-C9-F10 168° | 6.89
5: C1-S2-C4-C5 180°; S2-C4-C5-O6 -108°; C4-C5-C7-C8 172°; C7-C8-C9-F10 162° | 7.33

19
C[S@@](=O)CC(=O)/C=C\C(F)F conformer 1, 0.00 kJ/mol
C 0.90 1.41 -2.32
S -0.47 0.30 -2.63
O 0.07 -1.08 -2.59
C -1.37 0.57 -1.06
C -0.50 0.34 0.16
O -0.04 1.28 0.78
C -0.21 -1.08 0.49
C 0.18 -1.51 1.70
C 0.38 -0.67 2.91
F -0.18 -1.32 3.97
F 1.71 -0.56 3.17
H 1.53 1.35 -3.20
H 0.52 2.42 -2.18
H 1.45 1.09 -1.44
H -1.72 1.60 -1.07
H -2.20 -0.13 -1.10
H -0.34 -1.78 -0.32
H 0.37 -2.56 1.86
H -0.05 0.33 2.86

19
C[S@@](=O)CC(=O)/C=C\C(F)F conformer 2, 2.62 kJ/mol
C -0.45 2.68 -0.02
S 0.80 2.24 1.19
O 0.11 1.55 2.30
C 1.65 0.96 0.19
C 0.71 -0.09 -0.34
O 0.40 -0.10 -1.52
C 0.18 -1.06 0.65
C -0.60 -2.11 0.35
C -1.08 -2.51 -1.01
F -0.18 -3.36 -1.57
F -2.24 -3.20 -0.86
H -1.02 3.50 0.41
H 0.03 3.00 -0.95
H -1.10 1.82 -0.20
H 2.14 1.47 -0.64
H 2.38 0.54 0.87
H 0.45 -0.88 1.68
H -0.94 -2.76 1.15
H -1.25 -1.68 -1.69

19
C[S@@](=O)CC(=O)/C=C\C(F)F conformer 3, 5.61 kJ/mol
C 2.52 -2.35 1.20
S 0.80 -1.82 1.20
O 0.65 -0.88 2.34
C 0.94 -0.79 -0.30
C -0.39 -0.15 -0.62
O -1.08 -0.58 -1.52
C -0.78 1.00 0.24
C -1.65 1.95 -0.11
C -2.37 2.07 -1.41
F -3.70 1.90 -1.20
F -2.20 3.34 -1.88
H 3.16 -1.47 1.23
H 2.66 -2.94 2.09
H 2.71 -2.95 0.31
H 1.71 -0.05 -0.08
H 1.23 -1.44 -1.12
H -0.29 1.04 1.21
H -1.86 2.76 0.58
H -2.05 1.37 -2.17

19
C[S@@](=O)CC(=O)/C=C\C(F)F conformer 4, 6.89 kJ/mol
C 0.03 -0.34 2.84
S -0.90 0.60 1.64
O 0.01 1.66 1.13
C -1.03 -0.66 0.33
C 0.30 -1.22 -0.10
O 0.78 -2.15 0.53
C 1.06 -0.71 -1.27
C 0.85 0.35 -2.06
C -0.23 1.38 -1.99
F 0.10 2.40 -2.82
F -1.41 0.87 -2.45
H 0.15 0.33 3.70
H 1.00 -0.61 2.43
H -0.53 -1.22 3.13
H -1.62 -1.47 0.76
H -1.60 -0.19 -0.47
H 1.92 -1.33 -1.48
H 1.55 0.52 -2.87
H -0.39 1.79 -0.99

**COCNC(=O)[C@@H](N)c1ccc(Cl)cc1**

1: C1-O2-C3-N4 71°; O2-C3-N4-C5 -102°; C3-N4-C5-O6 -1°; N4-C5-C7-N8 -25°; C5-C7-N8-H23 -73° | 0.00
2: C1-O2-C3-N4 -71°; O2-C3-N4-C5 102°; C3-N4-C5-O6 3°; N4-C5-C7-N8 -149°; C5-C7-N8-H23 -37° | 3.29
3: C1-O2-C3-N4 70°; O2-C3-N4-C5 -100°; C3-N4-C5-O6 -4°; N4-C5-C7-N8 9°; C5-C7-N8-H23 88°; hydrogen bond N4-H···N8 2.13 Å | 6.55
4: C1-O2-C3-N4 -175°; O2-C3-N4-C5 92°; C3-N4-C5-O6 12°; N4-C5-C7-N8 -21°; C5-C7-N8-H23 169° | 8.27
5: C1-O2-C3-N4 178°; O2-C3-N4-C5 -177°; C3-N4-C5-O6 -3°; N4-C5-C7-N8 -148°; C5-C7-N8-H23 -37° | 17.19

**c1ccc(Cc2cncs2)cc1**

1: C3-C4-C5-C6 120°; C4-C5-C6-C7 120° | 0.00
2: C3-C4-C5-C6 127°; C4-C5-C6-C7 123° | 0.02
3: C3-C4-C5-C6 96°; C4-C5-C6-C7 0° | 1.13